# Bond lengths and angles, calculated (isolated molecules, atoms numbered as in the SMILES, hydrogens last)

## CCNC(=O)[C@@H](CN)CC(F)(F)F

{"bond": "C1-C2", "length_angstrom": 1.520}
{"bond": "C2-N3", "length_angstrom": 1.451}
{"bond": "N3-C4", "length_angstrom": 1.346}
{"bond": "C4=O5", "length_angstrom": 1.223}
{"bond": "C4-C6", "length_angstrom": 1.538}
{"bond": "C6-C7", "length_angstrom": 1.533}
{"bond": "C7-N8", "length_angstrom": 1.467}
{"bond": "C6-C9", "length_angstrom": 1.526}
{"bond": "C9-C10", "length_angstrom": 1.501}
{"bond": "C10-F11", "length_angstrom": 1.340}
{"bond": "C10-F12", "length_angstrom": 1.347}
{"bond": "C10-F13", "length_angstrom": 1.337}
{"bond": "C1-H14", "length_angstrom": 1.089}
{"bond": "C1-H15", "length_angstrom": 1.088}
{"bond": "C1-H16", "length_angstrom": 1.089}
{"bond": "C2-H17", "length_angstrom": 1.089}
{"bond": "C2-H18", "length_angstrom": 1.089}
{"bond": "N3-H19", "length_angstrom": 1.012}
{"bond": "C6-H20", "length_angstrom": 1.095}
{"bond": "C7-H21", "length_angstrom": 1.091}
{"bond": "C7-H22", "length_angstrom": 1.091}
{"bond": "N8-H23", "length_angstrom": 1.013}
{"bond": "N8-H24", "length_angstrom": 1.011}
{"bond": "C9-H25", "length_angstrom": 1.090}
{"bond": "C9-H26", "length_angstrom": 1.088}

{"angle": "C1-C2-N3", "value_degrees": 112.6}
{"angle": "C2-N3-C4", "value_degrees": 121.1}
{"angle": "N3-C4-O5", "value_degrees": 123.0}
{"angle": "N3-C4-C6", "value_degrees": 115.0}
{"angle": "O5-C4-C6", "value_degrees": 122.0}
{"angle": "C4-C6-C7", "value_degrees": 113.1}
{"angle": "C4-C6-C9", "value_degrees": 109.3}
{"angle": "C7-C6-C9", "value_degrees": 111.5}
{"angle": "C6-C7-N8", "value_degrees": 111.1}
{"angle": "C6-C9-C10", "value_degrees": 113.2}
{"angle": "C9-C10-F11", "value_degrees": 111.8}
{"angle": "C9-C10-F12", "value_degrees": 113.0}
{"angle": "C9-C10-F13", "value_degrees": 111.4}
{"angle": "F11-C10-F12", "value_degrees": 106.4}

## FC(F)C/N=C/Cl

{"bond": "F1-C2", "length_angstrom": 1.357}
{"bond": "C2-F3", "length_angstrom": 1.357}
{"bond": "C2-C4", "length_angstrom": 1.508}
{"bond": "C4-N5", "length_angstrom": 1.449}
{"bond": "N5=C6", "length_angstrom": 1.254}
{"bond": "C6-Cl7", "length_angstrom": 1.723}
{"bond": "C2-H8", "length_angstrom": 1.088}
{"bond": "C4-H9", "length_angstrom": 1.089}
{"bond": "C4-H10", "length_angstrom": 1.094}
{"bond": "C6-H11", "length_angstrom": 1.088}

{"angle": "F1-C2-F3", "value_degrees": 107.3}
{"angle": "F1-C2-C4", "value_degrees": 109.7}
{"angle": "F3-C2-C4", "value_degrees": 109.1}
{"angle": "C2-C4-N5", "value_degrees": 108.8}
{"angle": "C4-N5-C6", "value_degrees": 116.4}
{"angle": "N5-C6-Cl7", "value_degrees": 121.0}

## FC(F)C/N=C\Cl

{"bond": "F1-C2", "length_angstrom": 1.355}
{"bond": "C2-F3", "length_angstrom": 1.358}
{"bond": "C2-C4", "length_angstrom": 1.506}
{"bond": "C4-N5", "length_angstrom": 1.446}
{"bond": "N5=C6", "length_angstrom": 1.251}
{"bond": "C6-Cl7", "length_angstrom": 1.753}
{"bond": "C2-H8", "length_angstrom": 1.088}
{"bond": "C4-H9", "length_angstrom": 1.091}
{"bond": "C4-H10", "length_angstrom": 1.091}
{"bond": "C6-H11", "length_angstrom": 1.080}

{"angle": "F1-C2-F3", "value_degrees": 107.3}
{"angle": "F1-C2-C4", "value_degrees": 110.0}
{"angle": "F3-C2-C4", "value_degrees": 109.0}
{"angle": "C2-C4-N5", "value_degrees": 108.9}
{"angle": "C4-N5-C6", "value_degrees": 120.7}
{"angle": "N5-C6-Cl7", "value_degrees": 125.7}

## N#C[C@@H](COC(F)(F)F)C(F)(F)F

{"bond": "N1#C2", "length_angstrom": 1.155}
{"bond": "C2-C3", "length_angstrom": 1.464}
{"bond": "C3-C4", "length_angstrom": 1.524}
{"bond": "C4-O5", "length_angstrom": 1.426}
{"bond": "O5-C6", "length_angstrom": 1.346}
{"bond": "C6-F7", "length_angstrom": 1.336}
{"bond": "C6-F8", "length_angstrom": 1.334}
{"bond": "C6-F9", "length_angstrom": 1.315}
{"bond": "C3-C10", "length_angstrom": 1.523}
{"bond": "C10-F11", "length_angstrom": 1.327}
{"bond": "C10-F12", "length_angstrom": 1.332}
{"bond": "C10-F13", "length_angstrom": 1.335}
{"bond": "C3-H14", "length_angstrom": 1.090}
{"bond": "C4-H15", "length_angstrom": 1.088}
{"bond": "C4-H16", "length_angstrom": 1.088}

{"angle": "N1-C2-C3", "value_degrees": 178.8}
{"angle": "C2-C3-C4", "value_degrees": 111.3}
{"angle": "C2-C3-C10", "value_degrees": 110.2}
{"angle": "C4-C3-C10", "value_degrees": 110.6}
{"angle": "C3-C4-O5", "value_degrees": 105.3}
{"angle": "C4-O5-C6", "value_degrees": 114.8}
{"angle": "O5-C6-F7", "value_degrees": 112.0}
{"angle": "O5-C6-F8", "value_degrees": 112.2}
{"angle": "O5-C6-F9", "value_degrees": 108.1}
{"angle": "F7-C6-F8", "value_degrees": 106.8}
{"angle": "F7-C6-F9", "value_degrees": 108.8}
{"angle": "F8-C6-F9", "value_degrees": 108.9}
{"angle": "C3-C10-F11", "value_degrees": 111.2}
{"angle": "C3-C10-F12", "value_degrees": 111.5}

## CC(=O)c1cscc1C#N

{"bond": "C1-C2", "length_angstrom": 1.501}
{"bond": "C2=O3", "length_angstrom": 1.214}
{"bond": "C2-C4", "length_angstrom": 1.495}
{"bond": "C4:C5", "length_angstrom": 1.370}
{"bond": "C5:S6", "length_angstrom": 1.699}
{"bond": "S6:C7", "length_angstrom": 1.701}
{"bond": "C7:C8", "length_angstrom": 1.373}
{"bond": "C8-C9", "length_angstrom": 1.428}
{"bond": "C9#N10", "length_angstrom": 1.158}
{"bond": "C8:C4", "length_angstrom": 1.436}
{"bond": "C1-H11", "length_angstrom": 1.089}
{"bond": "C1-H12", "length_angstrom": 1.085}
{"bond": "C1-H13", "length_angstrom": 1.090}
{"bond": "C5-H14", "length_angstrom": 1.077}
{"bond": "C7-H15", "length_angstrom": 1.077}

{"angle": "C1-C2-O3", "value_degrees": 121.8}
{"angle": "C1-C2-C4", "value_degrees": 119.3}
{"angle": "O3-C2-C4", "value_degrees": 118.9}
{"angle": "C2-C4-C5", "value_degrees": 119.9}
{"angle": "C2-C4-C8", "value_degrees": 129.2}
{"angle": "C5-C4-C8", "value_degrees": 110.9}
{"angle": "C4-C5-S6", "value_degrees": 112.7}
{"angle": "C5-S6-C7", "value_degrees": 92.3}
{"angle": "S6-C7-C8", "value_degrees": 111.5}
{"angle": "C7-C8-C9", "value_degrees": 120.9}
{"angle": "C7-C8-C4", "value_degrees": 112.6}
{"angle": "C9-C8-C4", "value_degrees": 126.5}
{"angle": "C8-C9-N10", "value_degrees": 179.0}